Calculated bonds broken and formed (isolated molecules, 298.15 K, bond dissociation enthalpies in kJ/mol, ±1.9 kJ/mol)

O=CCSCS + C → CC=O + CSCS: ΔH 12.0 kJ/mol
  broken: C-C in O=CCSCS 322.9, C-H in C 438.0
  formed: C-C in CC=O 353.0, C-H in CSCS 395.9

O=[N+]([O-])CSCBr + CCl → C[N+](=O)[O-] + ClCSCBr: ΔH -6.3 kJ/mol
  broken: N-C in O=[N+]([O-])CSCBr 219.7, C-Cl in CCl 349.7
  formed: N-C in C[N+](=O)[O-] 253.2, C-Cl in ClCSCBr 322.5